Calculated positions (Å) and forces (eV/Å, ±0.009), one bond to hydrogen stretched or pressed. Atoms in the order of the SMILES, hydrogens last

| molecule | bond | relaxed length (Å) | length (Å) | force on H, away from its neighbour (eV/Å) | energy above the relaxed shape (eV) |
| --- | --- | --- | --- | --- | --- |
| CC(C)(C)/N=C/C=C\C1CCC1 | C6–H22 | 1.094 | 0.963 | 6.252 | 0.361 |
| C=CO[C@H]([SiH3])/C=C/C(N)=O | Si5–H16 | 1.473 | 1.355 | 2.862 | 0.154 |

**CC(C)(C)/N=C/C=C\C1CCC1**

| atom | x (Å) | y (Å) | z (Å) | Fx (eV/Å) | Fy (eV/Å) | Fz (eV/Å) |
| --- | --- | --- | --- | --- | --- | --- |
| C1 | -2.774 | 2.741 | -1.309 | 0.021 | 0.036 | -0.025 |
| C2 | -1.581 | 2.088 | -0.623 | 0.029 | -0.052 | 0.038 |
| C3 | -1.519 | 2.539 | 0.834 | -0.026 | 0.005 | -0.009 |
| C4 | -0.297 | 2.467 | -1.359 | -0.008 | -0.004 | 0.007 |
| N5 | -1.802 | 0.630 | -0.703 | -0.274 | 0.041 | -0.166 |
| C6 | -0.921 | -0.138 | -0.192 | -4.748 | -2.186 | -2.598 |
| C7 | -1.068 | -1.584 | -0.261 | -0.134 | -0.077 | -0.074 |
| C8 | -0.157 | -2.449 | 0.215 | -0.037 | 0.044 | -0.015 |
| C9 | 1.131 | -2.081 | 0.877 | 0.033 | -0.012 | -0.021 |
| C10 | 2.050 | -3.210 | 1.396 | 0.002 | 0.025 | -0.026 |
| C11 | 3.268 | -2.375 | 0.943 | -0.015 | 0.030 | 0.044 |
| C12 | 2.322 | -1.606 | -0.003 | -0.014 | -0.014 | -0.004 |
| H13 | -3.696 | 2.462 | -0.802 | -0.014 | -0.007 | 0.006 |
| H14 | -2.681 | 3.829 | -1.297 | -0.003 | -0.023 | 0.002 |
| H15 | -2.841 | 2.406 | -2.343 | -0.001 | 0.002 | 0.013 |
| H16 | -2.423 | 2.232 | 1.361 | 0.015 | 0.001 | -0.002 |
| H17 | -1.442 | 3.625 | 0.887 | 0.002 | 0.003 | 0.008 |
| H18 | -0.659 | 2.114 | 1.350 | 0.018 | -0.014 | -0.001 |
| H19 | -0.179 | 3.550 | -1.376 | 0.004 | 0.000 | -0.003 |
| H20 | 0.581 | 2.038 | -0.875 | -0.002 | 0.000 | 0.007 |
| H21 | -0.334 | 2.105 | -2.386 | 0.006 | 0.003 | -0.005 |
| H22 | -0.131 | 0.200 | 0.242 | 5.119 | 2.233 | 2.810 |
| H23 | -1.965 | -1.942 | -0.750 | 0.023 | -0.010 | 0.009 |
| H24 | -0.344 | -3.509 | 0.085 | -0.003 | -0.020 | 0.000 |
| H25 | 0.967 | -1.352 | 1.672 | -0.006 | 0.025 | 0.019 |
| H26 | 1.938 | -4.100 | 0.775 | -0.004 | -0.002 | 0.003 |
| H27 | 1.975 | -3.491 | 2.443 | -0.001 | -0.005 | 0.016 |
| H28 | 4.111 | -2.900 | 0.502 | 0.013 | -0.011 | -0.005 |
| H29 | 3.627 | -1.735 | 1.748 | -0.006 | -0.013 | -0.022 |
| H30 | 2.275 | -2.073 | -0.986 | 0.001 | -0.001 | -0.001 |
| H31 | 2.463 | -0.533 | -0.123 | 0.005 | 0.004 | -0.006 |

**C=CO[C@H]([SiH3])/C=C/C(N)=O**

| atom | x (Å) | y (Å) | z (Å) | Fx (eV/Å) | Fy (eV/Å) | Fz (eV/Å) |
| --- | --- | --- | --- | --- | --- | --- |
| C1 | -0.460 | -2.568 | -0.772 | 0.002 | -0.005 | 0.000 |
| C2 | 0.290 | -2.357 | 0.307 | 0.010 | 0.000 | -0.001 |
| O3 | 1.088 | -1.286 | 0.575 | -0.005 | 0.000 | 0.004 |
| C4 | 1.239 | -0.313 | -0.458 | -0.015 | -0.015 | -0.061 |
| Si5 | 2.850 | 0.605 | -0.040 | 0.273 | -1.113 | -2.505 |
| C6 | 0.105 | 0.645 | -0.552 | -0.018 | -0.005 | 0.035 |
| C7 | -0.881 | 0.762 | 0.339 | 0.032 | 0.003 | -0.044 |
| C8 | -1.932 | 1.793 | 0.140 | -0.009 | -0.014 | 0.023 |
| N9 | -2.899 | 1.800 | 1.097 | -0.003 | -0.001 | 0.013 |
| O10 | -1.942 | 2.570 | -0.797 | 0.002 | 0.012 | -0.023 |
| H11 | -0.549 | -1.862 | -1.582 | -0.003 | -0.001 | 0.004 |
| H12 | -1.021 | -3.487 | -0.831 | 0.001 | 0.008 | 0.003 |
| H13 | 0.342 | -3.065 | 1.122 | -0.005 | 0.000 | -0.004 |
| H14 | 1.373 | -0.818 | -1.422 | -0.006 | -0.001 | 0.008 |
| H15 | 3.061 | 1.660 | -1.048 | -0.001 | -0.003 | -0.032 |
| H16 | 2.722 | 1.152 | 1.193 | -0.266 | 1.154 | 2.606 |
| H17 | 3.970 | -0.352 | -0.071 | 0.010 | -0.019 | -0.029 |
| H18 | 0.108 | 1.328 | -1.397 | 0.000 | -0.004 | 0.002 |
| H19 | -0.935 | 0.104 | 1.196 | 0.001 | 0.002 | 0.009 |
| H20 | -3.638 | 2.474 | 1.025 | 0.006 | -0.001 | -0.001 |
| H21 | -2.881 | 1.165 | 1.870 | -0.007 | 0.002 | -0.005 |